## Tautomeric equilibria, computed (isolated molecules, 298.15 K, ±0.3 to 0.6 kcal/mol)

| tautomer A | tautomer B | ΔH (A to B) (kcal/mol) | ΔG (A to B) (kcal/mol) |
| --- | --- | --- | --- |
| O=C(O)CCSC(=O)C=C(O)O | O=C(O)CCSC(=O)CC(=O)O | -6.5 | -7.5 |
| O=C(O)CC(=O)SCC=C(O)O | O=C(O)CCSC(=O)CC(=O)O | -20.5 | -21.7 |
| O=C(O)C=C(O)SCCC(=O)O | O=C(O)CCSC(=O)CC(=O)O | -5.0 | -6.0 |
| O=C(C=C(O)O)SCC=C(O)O | O=C(O)CCSC(=O)CC(=O)O | -31.4 | -32.0 |
| O=C(O)CCSC(O)=CS | O=C(O)CCSC(=O)CS | -13.1 | -13.9 |
| O=C(CS)SCC=C(O)O | O=C(O)CCSC(=O)CS | -19.6 | -20.4 |
| OC(O)=CCSC(O)C=S | O=C(O)CCSC(=O)CS | -42.6 | -43.2 |
| OC(O)=CCSC(O)=CS | O=C(O)CCSC(=O)CS | -38.9 | -40.1 |
| OC(O)=CSC(O)=CC(F)(F)F | O=C(O)CSC(=O)CC(F)(F)F | -35.5 | -35.6 |
| O=C(O)CSC(O)=CC(F)(F)F | O=C(O)CSC(=O)CC(F)(F)F | -17.3 | -17.5 |
| O=C(CC(F)(F)F)SC=C(O)O | O=C(O)CSC(=O)CC(F)(F)F | -18.9 | -19.6 |
| O=C(O)CSC(O)=Cc1ccncc1 | O=C(O)CSC(=O)Cc1ccncc1 | -11.3 | -11.7 |
| OC(O)=CSC(O)=Cc1ccncc1 | O=C(O)CSC(=O)Cc1ccncc1 | -31.5 | -31.7 |
| O=C(Cc1ccncc1)SC=C(O)O | O=C(O)CSC(=O)Cc1ccncc1 | -20.5 | -20.1 |
| O=C(O)CSC(=O)C=C1C=CNC=C1 | O=C(O)CSC(=O)Cc1ccncc1 | -10.3 | -10.2 |
| C#CCC=C(N)S | C#CCCC(N)=S | -14.7 | -13.9 |
| C#CCCC(=N)S | C#CCCC(N)=S | -9.8 | -8.8 |
| C=CC=C(N)S | C=CCC(N)=S | -9.7 | -9.7 |
| C=CCC(=N)S | C=CCC(N)=S | -8.7 | -8.4 |
| CC(=O)C=C(N)S | CC(=O)CC(N)=S | -5.0 | -4.6 |
| C=C(O)CC(=N)S | CC(=O)CC(N)=S | -20.8 | -21.1 |
| CC(O)=CC(N)=S | CC(=O)CC(N)=S | 1.6 | 0.9 |
| C=C(O)C=C(N)S | CC(=O)CC(N)=S | -22.3 | -22.6 |
| CC(O)=NCC(N)=S | CC(=O)NCC(N)=S | -13.0 | -12.6 |
| CC(O)=NCC(=N)S | CC(=O)NCC(N)=S | -23.0 | -23.4 |
| CC(=O)NC=C(N)S | CC(=O)NCC(N)=S | -15.0 | -14.1 |
| C=C(O)NCC(N)=S | CC(=O)NCC(N)=S | -25.1 | -25.7 |